## Enthalpies of homolysis, calculated (isolated molecules, 298.15 K, some bonds left out, ±2 kJ/mol)

### CC(CBr)OC(=O)Cc1ccc(Cl)cc1

| bond | radicals formed | enthalpy of homolysis (kJ/mol) |
| --- | --- | --- |
| C-Br | [CH2]C(C)OC(=O)Cc1ccc(Cl)cc1 + bromine atom ([Br]) | 300.3 |
| C-C | CC(CBr)O[C]=O + [CH2]c1ccc(Cl)cc1 | 339.5 |
| C-H | CC(CBr)OC(=O)[CH]c1ccc(Cl)cc1 + hydrogen atom ([H]) | 354.0 |
| C-O | C[CH]CBr + [O]C(=O)Cc1ccc(Cl)cc1 | 365.2 |
| C-C | methyl radical ([CH3]) + O=C(Cc1ccc(Cl)cc1)O[CH]CBr | 366.4 |
| C-C | C[CH]OC(=O)Cc1ccc(Cl)cc1 + [CH2]Br | 373.9 |
| C-H | C[C](CBr)OC(=O)Cc1ccc(Cl)cc1 + hydrogen atom ([H]) | 398.5 |
| C-Cl | CC(CBr)OC(=O)Cc1cc[c]cc1 + chlorine atom ([Cl]) | 406.8 |
| C-H | CC([CH]Br)OC(=O)Cc1ccc(Cl)cc1 + hydrogen atom ([H]) | 414.7 |
| C-C | [CH2]C(=O)OC(C)CBr + Clc1cc[c]cc1 | 417.5 |
| C-O | CC([O])CBr + O=[C]Cc1ccc(Cl)cc1 | 424.7 |
| C-H | [CH2]C(CBr)OC(=O)Cc1ccc(Cl)cc1 + hydrogen atom ([H]) | 434.0 |
| C-H | CC(CBr)OC(=O)Cc1[c]cc(Cl)cc1 + hydrogen atom ([H]) | 474.2 |
| C-H | CC(CBr)OC(=O)Cc1c[c]c(Cl)cc1 + hydrogen atom ([H]) | 479.2 |

### CC(CBr)OC(=O)Cc1ccc([N+](=O)[O-])cc1

| bond | radicals formed | enthalpy of homolysis (kJ/mol) |
| --- | --- | --- |
| C-Br | [CH2]C(C)OC(=O)Cc1ccc([N+](=O)[O-])cc1 + bromine atom ([Br]) | 302.0 |
| C-N | CC(CBr)OC(=O)Cc1cc[c]cc1 + O=[N+][O-] | 309.8 |
| C-C | CC(CBr)O[C]=O + [CH2]c1ccc([N+](=O)[O-])cc1 | 337.4 |
| C-H | CC(CBr)OC(=O)[CH]c1ccc([N+](=O)[O-])cc1 + hydrogen atom ([H]) | 359.6 |
| C-C | methyl radical ([CH3]) + O=C(Cc1ccc([N+](=O)[O-])cc1)O[CH]CBr | 367.1 |
| C-O | C[CH]CBr + [O]C(=O)Cc1ccc([N+](=O)[O-])cc1 | 368.2 |
| C-C | C[CH]OC(=O)Cc1ccc([N+](=O)[O-])cc1 + [CH2]Br | 374.7 |
| C-H | C[C](CBr)OC(=O)Cc1ccc([N+](=O)[O-])cc1 + hydrogen atom ([H]) | 399.0 |
| C-H | CC([CH]Br)OC(=O)Cc1ccc([N+](=O)[O-])cc1 + hydrogen atom ([H]) | 414.7 |
| C-C | [CH2]C(=O)OC(C)CBr + O=[N+]([O-])c1cc[c]cc1 | 418.0 |
| C-O | CC([O])CBr + O=[C]Cc1ccc([N+](=O)[O-])cc1 | 425.7 |
| C-H | [CH2]C(CBr)OC(=O)Cc1ccc([N+](=O)[O-])cc1 + hydrogen atom ([H]) | 434.0 |
| C-H | CC(CBr)OC(=O)Cc1[c]cc([N+](=O)[O-])cc1 + hydrogen atom ([H]) | 476.4 |
| C-H | CC(CBr)OC(=O)Cc1c[c]c([N+](=O)[O-])cc1 + hydrogen atom ([H]) | 483.6 |

### CC(CC(=O)O)OC(=O)CC1CC1

| bond | radicals formed | enthalpy of homolysis (kJ/mol) |
| --- | --- | --- |
| C-C | C[CH]OC(=O)CC1CC1 + [CH2]C(=O)O | 356.3 |
| C-O | C[CH]CC(=O)O + [O]C(=O)CC1CC1 | 376.6 |
| C-H | CC(CC(=O)O)OC(=O)[CH]C1CC1 + hydrogen atom ([H]) | 377.1 |
| C-C | CC(CC(=O)O)O[C]=O + [CH2]C1CC1 | 378.3 |
| C-C | methyl radical ([CH3]) + O=C(O)C[CH]OC(=O)CC1CC1 | 379.6 |
| C-C | [CH2]C(C)OC(=O)CC1CC1 + O=[C]O | 391.2 |
| C-C | [CH2]C(=O)OC(C)CC(=O)O + [CH]1CC1 | 396.4 |
| C-H | CC([CH]C(=O)O)OC(=O)CC1CC1 + hydrogen atom ([H]) | 401.6 |
| C-H | C[C](CC(=O)O)OC(=O)CC1CC1 + hydrogen atom ([H]) | 414.9 |
| C-O | CC([O])CC(=O)O + O=[C]CC1CC1 | 422.6 |
| C-H | [CH2]C(CC(=O)O)OC(=O)CC1CC1 + hydrogen atom ([H]) | 431.6 |
| C-H | CC(CC(=O)O)OC(=O)C[C]1CC1 + hydrogen atom ([H]) | 447.8 |
| C-H | CC(CC(=O)O)OC(=O)CC1[CH]C1 + hydrogen atom ([H]) | 455.4 |
| C-O | CC(C[C]=O)OC(=O)CC1CC1 + hydroxyl radical ([OH]) | 458.7 |
| O-H | CC(CC([O])=O)OC(=O)CC1CC1 + hydrogen atom ([H]) | 459.3 |

### CC(CC(=O)O)OC(=O)CN(C)C

| bond | radicals formed | enthalpy of homolysis (kJ/mol) |
| --- | --- | --- |
| C-N | [CH2]C(=O)OC(C)CC(=O)O + C[N]C | 310.8 |
| C-N | C[N]CC(=O)OC(C)CC(=O)O + methyl radical ([CH3]) | 333.1 |
| C-H | CC(CC(=O)O)OC(=O)[CH]N(C)C + hydrogen atom ([H]) | 340.1 |
| C-C | CC(CC(=O)O)O[C]=O + [CH2]N(C)C | 349.7 |
| C-C | C[CH]OC(=O)CN(C)C + [CH2]C(=O)O | 356.1 |
| C-C | methyl radical ([CH3]) + CN(C)CC(=O)O[CH]CC(=O)O | 380.7 |
| C-C | [CH2]C(C)OC(=O)CN(C)C + O=[C]O | 390.7 |
| C-H | [CH2]N(C)CC(=O)OC(C)CC(=O)O + hydrogen atom ([H]) | 396.8 |
| C-H | CC([CH]C(=O)O)OC(=O)CN(C)C + hydrogen atom ([H]) | 401.1 |
| C-O | CC([O])CC(=O)O + CN(C)C[C]=O | 413.7 |
| C-H | C[C](CC(=O)O)OC(=O)CN(C)C + hydrogen atom ([H]) | 418.4 |
| C-H | [CH2]C(CC(=O)O)OC(=O)CN(C)C + hydrogen atom ([H]) | 431.2 |
| C-O | CC(C[C]=O)OC(=O)CN(C)C + hydroxyl radical ([OH]) | 458.8 |
| O-H | CC(CC([O])=O)OC(=O)CN(C)C + hydrogen atom ([H]) | 459.9 |

### CC(CC(F)(F)F)OC(=O)Cc1ccc(Cl)cc1

| bond | radicals formed | enthalpy of homolysis (kJ/mol) |
| --- | --- | --- |
| C-C | CC(CC(F)(F)F)O[C]=O + [CH2]c1ccc(Cl)cc1 | 339.5 |
| C-H | CC(CC(F)(F)F)OC(=O)[CH]c1ccc(Cl)cc1 + hydrogen atom ([H]) | 359.3 |
| C-O | C[CH]CC(F)(F)F + [O]C(=O)Cc1ccc(Cl)cc1 | 374.9 |
| C-C | methyl radical ([CH3]) + O=C(Cc1ccc(Cl)cc1)O[CH]CC(F)(F)F | 377.1 |
| C-C | C[CH]OC(=O)Cc1ccc(Cl)cc1 + [CH2]C(F)(F)F | 381.1 |
| C-Cl | CC(CC(F)(F)F)OC(=O)Cc1cc[c]cc1 + chlorine atom ([Cl]) | 406.1 |
| C-H | C[C](CC(F)(F)F)OC(=O)Cc1ccc(Cl)cc1 + hydrogen atom ([H]) | 411.4 |
| C-C | [CH2]C(=O)OC(C)CC(F)(F)F + Clc1cc[c]cc1 | 416.0 |
| C-C | [CH2]C(C)OC(=O)Cc1ccc(Cl)cc1 + F[C](F)F | 421.4 |
| C-O | CC([O])CC(F)(F)F + O=[C]Cc1ccc(Cl)cc1 | 425.8 |
| C-H | CC([CH]C(F)(F)F)OC(=O)Cc1ccc(Cl)cc1 + hydrogen atom ([H]) | 432.4 |
| C-H | [CH2]C(CC(F)(F)F)OC(=O)Cc1ccc(Cl)cc1 + hydrogen atom ([H]) | 433.5 |
| C-H | CC(CC(F)(F)F)OC(=O)Cc1[c]cc(Cl)cc1 + hydrogen atom ([H]) | 474.1 |
| C-H | CC(CC(F)(F)F)OC(=O)Cc1c[c]c(Cl)cc1 + hydrogen atom ([H]) | 479.2 |
| C-F | CC(C[C](F)F)OC(=O)Cc1ccc(Cl)cc1 + fluorine atom ([F]) | 531.6 |

### CC(CC(N)=O)OC(=O)CCC(=O)O

| bond | radicals formed | enthalpy of homolysis (kJ/mol) |
| --- | --- | --- |
| C-C | [CH2]C(=O)OC(C)CC(N)=O + [CH2]C(=O)O | 355.0 |
| C-C | C[CH]OC(=O)CCC(=O)O + [CH2]C(N)=O | 365.6 |
| C-C | [CH2]C(C)OC(=O)CCC(=O)O + N[C]=O | 374.7 |
| C-C | methyl radical ([CH3]) + NC(=O)C[CH]OC(=O)CCC(=O)O | 382.9 |
| C-O | C[CH]CC(N)=O + [O]C(=O)CCC(=O)O | 389.8 |
| C-C | [CH2]CC(=O)OC(C)CC(N)=O + O=[C]O | 395.6 |
| C-C | CC(CC(N)=O)O[C]=O + [CH2]CC(=O)O | 400.8 |
| C-H | CC([CH]C(N)=O)OC(=O)CCC(=O)O + hydrogen atom ([H]) | 403.8 |
| C-H | CC(CC(N)=O)OC(=O)C[CH]C(=O)O + hydrogen atom ([H]) | 405.1 |
| C-H | CC(CC(N)=O)OC(=O)[CH]CC(=O)O + hydrogen atom ([H]) | 405.9 |
| C-H | C[C](CC(N)=O)OC(=O)CCC(=O)O + hydrogen atom ([H]) | 407.8 |
| C-N | CC(C[C]=O)OC(=O)CCC(=O)O + amino radical ([NH2]) | 422.7 |
| C-O | CC([O])CC(N)=O + O=[C]CCC(=O)O | 429.7 |
| C-H | [CH2]C(CC(N)=O)OC(=O)CCC(=O)O + hydrogen atom ([H]) | 432.8 |
| C-O | CC(CC(N)=O)OC(=O)CC[C]=O + hydroxyl radical ([OH]) | 462.6 |
| O-H | CC(CC(N)=O)OC(=O)CCC([O])=O + hydrogen atom ([H]) | 464.5 |
| N-H | CC(CC([NH])=O)OC(=O)CCC(=O)O + hydrogen atom ([H]) | 473.7 |

### CC(CC1CC1)OC(=O)CP(C)C

| bond | radicals formed | enthalpy of homolysis (kJ/mol) |
| --- | --- | --- |
| C-P | [CH2]C(=O)OC(C)CC1CC1 + C[P]C | 295.2 |
| C-P | C[P]CC(=O)OC(C)CC1CC1 + methyl radical ([CH3]) | 314.3 |
| C-C | C[CH]OC(=O)CP(C)C + [CH2]C1CC1 | 360.0 |
| C-C | CC(CC1CC1)O[C]=O + [CH2]P(C)C | 371.3 |
| C-C | methyl radical ([CH3]) + CP(C)CC(=O)O[CH]CC1CC1 | 375.4 |
| C-O | C[CH]CC1CC1 + CP(C)CC([O])=O | 377.9 |
| C-H | CC(CC1CC1)OC(=O)[CH]P(C)C + hydrogen atom ([H]) | 382.4 |
| C-H | CC([CH]C1CC1)OC(=O)CP(C)C + hydrogen atom ([H]) | 408.4 |
| C-H | [CH2]P(C)CC(=O)OC(C)CC1CC1 + hydrogen atom ([H]) | 412.3 |
| C-H | C[C](CC1CC1)OC(=O)CP(C)C + hydrogen atom ([H]) | 414.3 |
| C-C | [CH2]C(C)OC(=O)CP(C)C + [CH]1CC1 | 414.7 |
| C-O | CC([O])CC1CC1 + CP(C)C[C]=O | 422.4 |
| C-H | [CH2]C(CC1CC1)OC(=O)CP(C)C + hydrogen atom ([H]) | 429.2 |
| C-H | CC(C[C]1CC1)OC(=O)CP(C)C + hydrogen atom ([H]) | 445.1 |
| C-H | CC(CC1[CH]C1)OC(=O)CP(C)C + hydrogen atom ([H]) | 454.1 |

### CC(CC1CCC1)OC(=O)CB(O)O

| bond | radicals formed | enthalpy of homolysis (kJ/mol) |
| --- | --- | --- |
| C-C | C[CH]OC(=O)CB(O)O + [CH2]C1CCC1 | 372.1 |
| C-C | methyl radical ([CH3]) + O=C(CB(O)O)O[CH]CC1CCC1 | 379.6 |
| C-C | [CH2]C(C)OC(=O)CB(O)O + [CH]1CCC1 | 384.7 |
| C-O | C[CH]CC1CCC1 + [O]C(=O)CB(O)O | 388.9 |
| C-C | CC(CC1CCC1)O[C]=O + [CH2]B(O)O | 392.2 |
| C-H | CC(CC1CCC1)OC(=O)[CH]B(O)O + hydrogen atom ([H]) | 394.4 |
| C-H | CC(C[C]1CCC1)OC(=O)CB(O)O + hydrogen atom ([H]) | 412.5 |
| C-H | C[C](CC1CCC1)OC(=O)CB(O)O + hydrogen atom ([H]) | 419.0 |
| C-H | CC([CH]C1CCC1)OC(=O)CB(O)O + hydrogen atom ([H]) | 419.2 |
| C-H | CC(CC1C[CH]C1)OC(=O)CB(O)O + hydrogen atom ([H]) | 420.7 |
| C-H | CC(CC1[CH]CC1)OC(=O)CB(O)O + hydrogen atom ([H]) | 422.4 |
| C-H | [CH2]C(CC1CCC1)OC(=O)CB(O)O + hydrogen atom ([H]) | 431.9 |
| C-O | CC([O])CC1CCC1 + O=[C]CB(O)O | 431.9 |
| C-B | [CH2]C(=O)OC(C)CC1CCC1 + O[B]O | 440.6 |
| O-H | CC(CC1CCC1)OC(=O)CB([O])O + hydrogen atom ([H]) | 489.0 |
| B-O | CC(CC1CCC1)OC(=O)C[B]O + hydroxyl radical ([OH]) | 632.3 |